**Calculated enthalpies of homolysis (isolated molecules, 298.15 K, ±0.6 kcal/mol)**

N#Cc1ccc2cc(N)oc2c1

bond	radicals formed	enthalpy of homolysis (kcal/mol)
N-H	N#Cc1ccc2cc([NH])oc2c1 + hydrogen atom ([H])	81.8
C-H	N#Cc1c[c]c2cc(N)oc2c1 + hydrogen atom ([H])	114.0
C-N	N#Cc1ccc2c[c]oc2c1 + amino radical ([NH2])	114.4
C-H	N#Cc1[c]cc2cc(N)oc2c1 + hydrogen atom ([H])	114.7
C-H	N#Cc1[c]c2oc(N)cc2cc1 + hydrogen atom ([H])	116.7
C-H	N#Cc1ccc2[c]c(N)oc2c1 + hydrogen atom ([H])	121.4
C-C	[C]#N + Nc1cc2cc[c]cc2o1	135.5

NC(=O)c1cc2ccc(C(=O)O)cc2o1

bond	radicals formed	enthalpy of homolysis (kcal/mol)
C-N	amino radical ([NH2]) + O=[C]c1cc2ccc(C(=O)O)cc2o1	101.8
C-C	NC(=O)c1cc2cc[c]cc2o1 + O=[C]O	107.3
C-C	N[C]=O + O=C(O)c1ccc2c[c]oc2c1	109.2
C-O	NC(=O)c1cc2ccc([C]=O)cc2o1 + hydroxyl radical ([OH])	109.6
O-H	NC(=O)c1cc2ccc(C([O])=O)cc2o1 + hydrogen atom ([H])	109.7
N-H	[NH]C(=O)c1cc2ccc(C(=O)O)cc2o1 + hydrogen atom ([H])	114.0
C-H	NC(=O)c1cc2[c]cc(C(=O)O)cc2o1 + hydrogen atom ([H])	114.1
C-H	NC(=O)c1cc2c[c]c(C(=O)O)cc2o1 + hydrogen atom ([H])	114.5
C-H	NC(=O)c1cc2ccc(C(=O)O)[c]c2o1 + hydrogen atom ([H])	116.3
C-H	NC(=O)c1[c]c2ccc(C(=O)O)cc2o1 + hydrogen atom ([H])	121.8

NC(=O)c1cc2ccc(C=O)cc2o1

bond	radicals formed	enthalpy of homolysis (kcal/mol)
C-H	NC(=O)c1cc2ccc([C]=O)cc2o1 + hydrogen atom ([H])	91.2
C-C	NC(=O)c1cc2cc[c]cc2o1 + formyl radical ([CH]=O)	99.7
C-N	amino radical ([NH2]) + O=[C]c1cc2ccc(C=O)cc2o1	101.9
C-C	N[C]=O + O=Cc1ccc2c[c]oc2c1	109.2
N-H	[NH]C(=O)c1cc2ccc(C=O)cc2o1 + hydrogen atom ([H])	114.0
C-H	NC(=O)c1cc2c[c]c(C=O)cc2o1 + hydrogen atom ([H])	114.1
C-H	NC(=O)c1cc2[c]cc(C=O)cc2o1 + hydrogen atom ([H])	114.1
C-H	NC(=O)c1cc2ccc(C=O)[c]c2o1 + hydrogen atom ([H])	117.5
C-H	NC(=O)c1[c]c2ccc(C=O)cc2o1 + hydrogen atom ([H])	121.9

NC(=O)c1cc2ccc(S)cc2o1

bond	radicals formed	enthalpy of homolysis (kcal/mol)
S-H	NC(=O)c1cc2ccc([S])cc2o1 + hydrogen atom ([H])	79.2
C-S	NC(=O)c1cc2cc[c]cc2o1 + sulfanyl radical ([SH])	87.7
C-N	amino radical ([NH2]) + O=[C]c1cc2ccc(S)cc2o1	101.0
C-C	N[C]=O + Sc1ccc2c[c]oc2c1	109.8
N-H	[NH]C(=O)c1cc2ccc(S)cc2o1 + hydrogen atom ([H])	113.4
C-H	NC(=O)c1cc2c[c]c(S)cc2o1 + hydrogen atom ([H])	113.4
C-H	NC(=O)c1cc2[c]cc(S)cc2o1 + hydrogen atom ([H])	113.7
C-H	NC(=O)c1cc2ccc(S)[c]c2o1 + hydrogen atom ([H])	115.2
C-H	NC(=O)c1[c]c2ccc(S)cc2o1 + hydrogen atom ([H])	121.6

NC(=O)c1ccc2cc(Br)oc2c1

bond	radicals formed	enthalpy of homolysis (kcal/mol)
C-Br	NC(=O)c1ccc2c[c]oc2c1 + bromine atom ([Br])	85.9
C-N	amino radical ([NH2]) + O=[C]c1ccc2cc(Br)oc2c1	97.8
C-C	N[C]=O + Brc1cc2cc[c]cc2o1	101.1
N-H	[NH]C(=O)c1ccc2cc(Br)oc2c1 + hydrogen atom ([H])	110.1
C-H	NC(=O)c1[c]cc2cc(Br)oc2c1 + hydrogen atom ([H])	111.4
C-H	NC(=O)c1[c]c2oc(Br)cc2cc1 + hydrogen atom ([H])	113.6
C-H	NC(=O)c1c[c]c2cc(Br)oc2c1 + hydrogen atom ([H])	113.9
C-H	NC(=O)c1ccc2[c]c(Br)oc2c1 + hydrogen atom ([H])	121.4